# Isomers (computed, gas phase, 298.15 K, machine-learned potential, ±0.2 kcal/mol)

## C6H10O3Si

{"isomer": "O=C(O)CCC(=O)/C=C\\[SiH3]", "delta_h_relative_to_the_lowest_isomer_listed_kcal_per_mol": 0.0}
{"isomer": "O=C(O)CCC(=O)/C=C/[SiH3]", "delta_h_relative_to_the_lowest_isomer_listed_kcal_per_mol": 1.0}

## C6H7F3O2

{"isomer": "C=C(/C=C/OC)OC(F)(F)F", "delta_h_relative_to_the_lowest_isomer_listed_kcal_per_mol": 0.0}
{"isomer": "C=C(/C=C\\OC)OC(F)(F)F", "delta_h_relative_to_the_lowest_isomer_listed_kcal_per_mol": 2.8}